Distorted molecules: computed positions (Å), relaxed positions (Å), forces (eV/Å, ±0.009) and work on the way back, half of force times distance (eV); atoms in the order of the SMILES, hydrogens last

OC/C=C/C=N/CF:

atom x y z x0 y0 z0 Fx Fy Fz work
O1 -3.353 -1.209 0.184 -3.470 -1.182 0.200 -1.430 -1.901 -3.152 0.033
C2 -2.714 -0.102 0.611 -2.716 -0.062 0.645 0.968 0.503 5.136 0.096
C3 -1.290 -0.352 0.627 -1.250 -0.340 0.625 1.607 6.199 -5.246 0.075
C4 -0.362 0.376 -0.168 -0.362 0.394 -0.056 -7.497 -1.646 4.296 0.226
C5 0.939 0.142 0.002 1.060 0.085 -0.062 1.443 -5.854 2.393 0.178
N6 1.691 0.756 -0.670 1.875 0.813 -0.717 9.652 5.496 -5.919 1.184
C7 3.333 0.349 -0.719 3.258 0.487 -0.714 -1.942 5.625 3.346 0.469
F8 3.611 -0.643 0.153 3.586 -0.642 0.027 0.153 -0.666 -0.982 0.060
H9 -3.124 -1.335 -0.797 -3.180 -1.396 -0.688 -0.539 0.202 2.270 0.133
H10 -2.898 0.805 0.143 -2.938 0.827 0.047 -0.856 1.630 -1.247 0.095
H11 -2.964 0.092 1.791 -3.055 0.125 1.663 -0.014 -0.574 -2.671 0.162
H12 -0.916 -1.152 1.006 -0.916 -1.205 1.189 1.883 -5.131 2.912 0.402
H13 -0.678 1.290 -0.541 -0.674 1.259 -0.631 -0.379 1.436 -1.219 0.032
H14 1.401 -0.756 0.351 1.387 -0.787 0.505 -0.746 -1.074 1.628 0.147
H15 3.693 0.399 -1.731 3.577 0.302 -1.739 -0.227 -1.501 -0.474 0.088
H16 3.944 1.387 -0.253 3.816 1.321 -0.294 -2.079 -2.747 -1.071 0.246

Sum of the work: 3.624 eV. Energy above the relaxed shape: 3.891 eV

CO/C(CS(C)(=O)=O)=N\CCC(=O)O:

atom x y z x0 y0 z0 Fx Fy Fz work
C1 1.100 -0.106 2.474 1.100 -0.106 2.474 -0.020 0.005 0.060 0.000
O2 1.099 0.500 1.180 1.099 0.500 1.180 -0.067 0.024 -0.006 0.000
C3 -0.054 0.883 0.596 -0.054 0.883 0.596 0.140 -0.032 -0.026 0.000
C4 -1.368 0.588 1.261 -1.368 0.588 1.261 0.193 -0.085 0.074 0.000
S5 -2.051 -1.013 0.840 -2.051 -1.013 0.840 3.683 -3.416 0.494 0.000
C6 -2.446 -0.871 -0.868 -2.446 -0.871 -0.868 0.120 -0.184 -0.094 0.000
O7 -3.266 -1.141 1.587 -3.266 -1.141 1.587 -0.032 -0.140 0.107 0.000
O8 -0.916 -2.102 1.006 -1.018 -2.002 0.992 -3.946 3.836 -0.611 0.397
N9 -0.066 1.478 -0.526 -0.066 1.478 -0.526 -0.064 0.007 0.011 0.000
C10 1.215 1.745 -1.169 1.215 1.745 -1.169 0.017 -0.019 0.002 0.000
C11 1.591 0.638 -2.163 1.591 0.638 -2.163 -0.026 0.023 0.012 0.000
C12 1.866 -0.660 -1.456 1.866 -0.660 -1.456 -0.062 -0.080 0.006 0.000
O13 2.926 -1.001 -1.003 2.926 -1.001 -1.003 0.024 0.022 0.000 0.000
O14 0.747 -1.406 -1.352 0.747 -1.406 -1.352 0.061 0.045 -0.047 0.000
H15 2.136 -0.359 2.665 2.136 -0.359 2.665 0.023 0.003 -0.001 0.000
H16 0.758 0.600 3.232 0.758 0.600 3.232 0.014 0.006 -0.019 0.000
H17 0.494 -1.008 2.483 0.494 -1.008 2.483 -0.012 -0.019 -0.033 0.000
H18 -2.099 1.327 0.946 -2.099 1.327 0.946 -0.059 -0.032 -0.046 0.000
H19 -1.321 0.572 2.348 -1.321 0.572 2.348 0.006 -0.016 -0.005 0.000
H20 -3.175 -0.075 -0.994 -3.175 -0.075 -0.994 0.002 0.021 0.083 0.000
H21 -1.535 -0.680 -1.425 -1.535 -0.680 -1.425 0.019 -0.003 0.008 0.000
H22 -2.878 -1.832 -1.141 -2.878 -1.832 -1.141 0.020 0.006 0.004 0.000
H23 1.106 2.671 -1.730 1.106 2.671 -1.730 -0.005 0.013 -0.003 0.000
H24 2.023 1.867 -0.447 2.023 1.867 -0.447 0.001 -0.002 0.004 0.000
H25 0.782 0.504 -2.878 0.782 0.504 -2.878 0.006 -0.003 -0.002 0.000
H26 2.497 0.933 -2.686 2.497 0.933 -2.686 0.018 0.006 -0.011 0.000
H27 0.938 -2.153 -0.768 0.938 -2.153 -0.768 -0.054 0.012 0.035 0.000

Sum of the work: 0.397 eV. Energy above the relaxed shape: 0.468 eV